Computed positions (Å), a relaxed molecule. Atoms in the order of the SMILES, hydrogens last

atom,x (Å),y (Å),z (Å)
C1,-0.87,-1.32,2.04
C2,-1.11,-0.81,0.62
C3,-1.75,-1.88,-0.25
N4,0.17,-0.44,0.04
C5,0.33,0.77,-0.31
C6,1.57,1.24,-0.90
C7,1.73,2.52,-1.28
S8,3.14,3.24,-2.00
H9,-1.81,-1.62,2.49
H10,-0.20,-2.17,2.01
H11,-0.42,-0.54,2.65
H12,-1.77,0.07,0.66
H13,-1.92,-1.51,-1.26
H14,-2.70,-2.19,0.17
H15,-1.09,-2.75,-0.31
H16,-0.47,1.52,-0.19
H17,2.36,0.51,-1.03
H18,0.92,3.23,-1.15
H19,3.89,2.14,-2.01

Bonds of each atom but hydrogen, with their lengths:
C1: C2 1.53, H9 1.08, H10 1.08, H11 1.09
C2: C1 1.53, C3 1.52, N4 1.45, H12 1.10
C3: C2 1.52, H13 1.09, H14 1.08, H15 1.09
N4: C2 1.45, C5 1.27
C5: N4 1.27, C6 1.45, H16 1.10
C6: C5 1.45, C7 1.34, H17 1.08
C7: C6 1.34, S8 1.74, H18 1.08
S8: C7 1.74, H19 1.33

Double bonds: N4=C5, C6=C7

SMILES: CC(C)/N=C/C=C/S